Geometry, calculated (isolated molecules, Å, at the energy minimum):

41
C13H18N4O4S2
H -0.05 -1.04 3.02
H -3.50 0.72 -1.53
O 2.12 -1.37 -0.84
C -0.17 1.48 -3.63
C 0.42 0.42 -0.03
O -1.10 1.64 -1.39
S 1.25 -1.13 0.28
N 0.81 -1.61 4.79
C -0.77 0.31 -1.02
N 1.90 -1.88 5.49
H -3.90 -0.95 -1.07
O 0.32 -2.12 0.72
H 0.26 -0.56 -4.23
C -0.06 1.13 1.24
H 4.22 -1.47 3.25
H -3.13 0.11 1.51
H 0.53 1.97 -4.31
S -2.29 -0.90 -2.85
C 0.89 -1.26 3.51
H -0.67 3.25 -2.49
H -0.16 -1.53 -1.95
C -2.31 0.55 0.95
H -1.15 1.46 -4.10
N 3.10 -1.83 4.92
C 3.21 -1.49 3.64
H -2.56 1.59 0.71
H 3.25 -0.80 1.19
C 2.11 -1.18 2.86
H 0.72 1.15 2.00
O -1.18 0.52 1.83
N 2.29 -0.79 1.53
H 1.22 1.02 -0.48
H -1.76 -1.26 -0.00
C 0.29 0.06 -3.33
C -0.58 -0.58 -2.25
H -0.29 2.16 0.96
H 1.32 0.05 -2.98
H 0.76 2.40 -1.92
C -2.00 -0.24 -0.30
C -3.10 -0.27 -1.35
C -0.24 2.27 -2.34
SMILES: O=S(=O)(Nc1cnnnc1)[C@@H]1COC[C@H]2CS[C@H]3CCCO[C@@]231

33
C12H17N3S
H -1.29 -1.18 -2.23
C 2.04 -0.31 2.34
H 4.19 -0.13 1.77
C 0.78 3.04 -0.50
H 0.21 3.40 -1.36
C -1.64 -0.75 1.02
H -2.55 -3.09 -0.20
H 0.42 3.54 0.40
H -2.79 -2.09 -2.45
N 2.71 0.81 0.54
H -2.51 -1.15 1.56
S -0.75 0.17 2.31
N -2.06 0.18 -0.04
H -1.08 -3.39 -1.12
H 1.82 3.30 -0.66
H -0.58 -2.59 1.21
H -3.83 -0.89 -0.57
C -2.15 -1.60 -1.71
H -3.23 0.27 -1.76
C 3.14 0.05 1.63
C 0.89 0.26 1.70
C 4.21 1.63 -1.35
H -0.33 1.27 -0.42
C 3.50 1.24 -0.46
C -0.86 -1.90 0.42
C -1.68 -2.61 -0.66
H -2.56 0.94 0.39
N 0.64 1.58 -0.43
H 4.84 1.95 -2.14
H 0.06 -1.51 -0.01
C -2.92 -0.48 -1.03
C 1.33 0.95 0.59
H 2.03 -0.90 3.24
SMILES: C#Cn1ccc(S[C@@H]2CCCCN2)c1NC

29
C10H17NO
H -0.55 0.91 2.81
C -0.23 0.22 -1.33
C 2.00 0.04 0.66
C 0.92 0.50 -2.22
C 0.54 0.07 1.12
H 0.07 -1.94 0.43
H -1.50 -0.91 -2.65
C -1.34 -0.44 -1.69
H 2.02 -0.32 -3.71
H -0.01 1.84 0.05
H -2.32 1.65 0.06
C 0.47 0.86 2.43
C -2.39 -0.39 -0.61
H -2.10 0.51 1.37
H 1.08 0.38 3.19
C 0.07 -1.36 1.36
H 2.35 1.03 0.40
O 1.54 1.55 -2.16
H -3.38 -0.15 -1.01
C -0.34 0.80 0.07
H 0.85 -1.39 -3.03
H -2.48 -1.36 -0.12
H 0.73 -1.86 2.06
H 2.63 -0.36 1.46
C -1.86 0.70 0.33
H 2.13 -0.60 -0.21
N 1.20 -0.46 -3.15
H 0.84 1.87 2.29
H -0.94 -1.39 1.78
SMILES: CC(C)(C)[C@@H]1CCC=C1C(N)=O